Interaction energies (computed, gas phase, molecules kept rigid in the shapes that they have in contact, zero with the same shapes far apart, machine-learned potential, ±0.004 eV):

**COCOC=O and c1ccncc1 (pyridine), C···N**

distance (Å),interaction energy (eV)
2.58,-0.116
2.78,-0.211
2.98,-0.233
3.18,-0.222
3.38,-0.198
3.68,-0.159
3.98,-0.124
4.48,-0.083
4.98,-0.057
5.98,-0.028
6.98,-0.016
8.98,-0.007

**CC(=O)[C@@H](O)F and Cc1ccccc1 (toluene), C···C**

distance (Å),interaction energy (eV)
2.95,-0.113
3.15,-0.217
3.35,-0.240
3.55,-0.227
3.75,-0.200
4.05,-0.156
4.35,-0.118
4.85,-0.073
5.35,-0.046
6.35,-0.021
7.35,-0.011
9.35,-0.003

**NO (hydroxylamine) and O=S=O (sulfur dioxide), N···S**

distance (Å),interaction energy (eV)
2.10,-0.114
2.30,-0.337
2.50,-0.384
2.70,-0.359
2.90,-0.310
3.20,-0.234
3.50,-0.168
4.00,-0.093
4.50,-0.053
5.50,-0.018
6.50,-0.007
8.50,-0.002

**CC(=O)NC=S and OC=O, S···H**

distance (Å),interaction energy (eV)
1.85,-0.151
2.05,-0.463
2.25,-0.531
2.45,-0.495
2.65,-0.423
2.95,-0.309
3.25,-0.217
3.75,-0.117
4.25,-0.064
5.25,-0.021
6.25,-0.006
8.25,-0.001

**N/C=C/O and O (water), H···O**

distance (Å),interaction energy (eV)
1.50,-0.080
1.70,-0.239
1.90,-0.273
2.10,-0.256
2.30,-0.222
2.60,-0.169
2.90,-0.126
3.40,-0.078
3.90,-0.050
4.90,-0.024
5.90,-0.012
7.90,-0.005

**C[C@@H](O)[C@@H](N)O and FC(F)F (fluoroform), O···H**

distance (Å),interaction energy (eV)
1.76,-0.089
1.96,-0.191
2.16,-0.213
2.36,-0.201
2.56,-0.177
2.86,-0.139
3.16,-0.108
3.66,-0.071
4.16,-0.048
5.16,-0.025
6.16,-0.015
8.16,-0.007